Heats of reaction (computed, gas phase, 298.15 K, ±0.8 kcal/mol)

reaction	type	reaction enthalpy (kcal/mol)
CC(C)c1cc(Br)ccn1 + O[N+](=O)[O-] -> CC(C)c1cc(Br)cc([N+](=O)[O-])n1 + O	nitration of the aromatic ring with nitric acid	-28.2
CC(C)c1cc(Br)ccn1 + O[N+](=O)[O-] -> CC(C)c1cc(Br)c([N+](=O)[O-])cn1 + O	nitration of the aromatic ring with nitric acid	-22.3
CC(C)c1cc(Br)ccn1 + Cl -> CC(C)c1cc(Cl)ccn1 + Br	exchange of bromine for chlorine	1.0
CC(C)c1cc(Br)ccn1 + C -> CC + CCc1cc(Br)ccn1	exchange of groups with methane	4.3
CC(C)c1cc(C(=O)O)ccn1 + O[N+](=O)[O-] -> CC(C)c1cc(C(=O)O)cc([N+](=O)[O-])n1 + O	nitration of the aromatic ring with nitric acid	-28.4
CC(C)c1cc(C(=O)O)ccn1 + ClCl -> CC(C)c1nccc(C(=O)O)c1Cl + Cl	chlorination of the aromatic ring	-22.8
CC(C)c1cc(C(=O)O)ccn1 + O[N+](=O)[O-] -> CC(C)c1cc(C(=O)O)c([N+](=O)[O-])cn1 + O	nitration of the aromatic ring with nitric acid	-21.9
CC(C)c1cc(C2CC2)ccn1 + [H][H] -> CC(C)c1ccnc(C(C)C)c1	opening of the three-membered ring with hydrogen	-36.3
CC(C)c1cc(C2CC2)ccn1 + ClCl -> CC(C)c1cc(C2CC2)c(Cl)cn1 + Cl	chlorination of the aromatic ring	-28.0
CC(C)c1cc(C2CC2)ccn1 + O[N+](=O)[O-] -> CC(C)c1nccc(C2CC2)c1[N+](=O)[O-] + O	nitration of the aromatic ring with nitric acid	-25.3
CC(C)c1cc(CN)ccn1 + O[N+](=O)[O-] -> CC(C)c1cc(CN)cc([N+](=O)[O-])n1 + O	nitration of the aromatic ring with nitric acid	-30.2
CC(C)c1cc(CN)ccn1 + C -> CC + CCc1cc(CN)ccn1	exchange of groups with methane	4.3
CC(C)c1cc(CN)ccn1 + ClCl -> CC(C)c1cc(CN)c(Cl)cn1 + Cl	chlorination of the aromatic ring	-29.5
CC(C)c1cc(Cl)ccn1 + O[N+](=O)[O-] -> CC(C)c1nccc(Cl)c1[N+](=O)[O-] + O	nitration of the aromatic ring with nitric acid	-21.9
CC(C)c1cc(Cl)ccn1 + ClCl -> CC(C)c1nccc(Cl)c1Cl + Cl	chlorination of the aromatic ring	-26.0
CC(C)c1cc(Cl)ccn1 + ClCl -> CC(C)(Cl)c1cc(Cl)ccn1 + Cl	chlorination of a saturated carbon	-30.5
CC(C)c1cc(Cl)ccn1 + O[N+](=O)[O-] -> CC(C)c1cc(Cl)cc([N+](=O)[O-])n1 + O	nitration of the aromatic ring with nitric acid	-28.2
CC(C)c1cc(F)ccn1 + ClCl -> CC(C)c1nccc(F)c1Cl + Cl	chlorination of the aromatic ring	-25.6
CC(C)c1cc(F)ccn1 + ClCl -> CC(C)(Cl)c1cc(F)ccn1 + Cl	chlorination of a saturated carbon	-31.3
CC(C)c1cc(F)ccn1 + ClCl -> CC(C)c1cc(F)c(Cl)cn1 + Cl	chlorination of the aromatic ring	-25.9
CC(C)c1cc(N(C)C)ccn1 + ClCl -> CC(C)c1cc(N(C)C)cc(Cl)n1 + Cl	chlorination of the aromatic ring	-32.0
CC(C)c1cc(N(C)C)ccn1 + O[N+](=O)[O-] -> CC(C)c1cc(N(C)C)c([N+](=O)[O-])cn1 + O	nitration of the aromatic ring with nitric acid	-24.8
CC(C)c1cc(N(C)C)ccn1 + C -> CC + CCc1cc(N(C)C)ccn1	exchange of groups with methane	4.4
CC(C)c1cc(N(C)C)ccn1 + ClCl -> CC(C)c1cc(N(C)CCl)ccn1 + Cl	chlorination of a saturated carbon	-32.3
CC(C)c1cc(N)ccn1 + ClCl -> CC(C)c1nccc(N)c1Cl + Cl	chlorination of the aromatic ring	-29.5
CC(C)c1cc(N)ccn1 + ClCl -> CC(CCl)c1cc(N)ccn1 + Cl	chlorination of a saturated carbon	-29.6
CC(C)c1cc(N)ccn1 + O[N+](=O)[O-] -> CC(C)c1cc(N)c([N+](=O)[O-])cn1 + O	nitration of the aromatic ring with nitric acid	-31.4
CC(C)c1cc(N)ccn1 + C -> CC + CCc1cc(N)ccn1	exchange of groups with methane	4.3
CC(C)c1cc(S(C)(=O)=O)ccn1 + O[N+](=O)[O-] -> CC(C)c1nccc(S(C)(=O)=O)c1[N+](=O)[O-] + O	nitration of the aromatic ring with nitric acid	-21.6
CC(C)c1cc(S(C)(=O)=O)ccn1 + O[N+](=O)[O-] -> CC(C)c1cc(S(C)(=O)=O)cc([N+](=O)[O-])n1 + O	nitration of the aromatic ring with nitric acid	-27.3
CC(C)c1cc(S(C)(=O)=O)ccn1 + ClCl -> CC(CCl)c1cc(S(C)(=O)=O)ccn1 + Cl	chlorination of a saturated carbon	-29.4
CC(C)c1cc(S(C)(=O)=O)ccn1 + ClCl -> CC(C)c1cc(S(C)(=O)=O)c(Cl)cn1 + Cl	chlorination of the aromatic ring	-25.4
CC(C)c1ccnc(-c2ccccc2)c1 + ClCl -> CC(C)c1cc(-c2ccccc2)ncc1Cl + Cl	chlorination of the aromatic ring	-28.4
CC(C)c1ccnc(-c2ccccc2)c1 + O[N+](=O)[O-] -> CC(C)c1ccnc(-c2cccc([N+](=O)[O-])c2)c1 + O	nitration of the aromatic ring with nitric acid	-31.2
CC(C)c1ccnc(-c2ccccc2)c1 + O[N+](=O)[O-] -> CC(C)c1ccnc(-c2ccc([N+](=O)[O-])cc2)c1 + O	nitration of the aromatic ring with nitric acid	-31.0
CC(C)c1ccnc(-c2ccccc2)c1 + C -> CCC + Cc1ccnc(-c2ccccc2)c1	exchange of groups with methane	3.9
CC(C)c1ccnc(Br)c1 + C -> CCC + Cc1ccnc(Br)c1	exchange of groups with methane	3.9
CC(C)c1ccnc(Br)c1 + C -> CC + CCc1ccnc(Br)c1	exchange of groups with methane	3.9
CC(C)c1ccnc(Br)c1 + ClCl -> CC(C)c1cc(Cl)nc(Br)c1 + Cl	chlorination of the aromatic ring	-30.2
CC(C)c1ccnc(Br)c1 + O[N+](=O)[O-] -> CC(C)c1ccnc(Br)c1[N+](=O)[O-] + O	nitration of the aromatic ring with nitric acid	-22.2
CC(C)c1ccnc(C(C)C)c1 + O[N+](=O)[O-] -> CC(C)c1cc(C(C)C)c([N+](=O)[O-])cn1 + O	nitration of the aromatic ring with nitric acid	-26.8
CC(C)c1ccnc(C(C)C)c1 + C -> CC + CCc1ccnc(C(C)C)c1	exchange of groups with methane	3.9
CC(C)c1ccnc(C(C)C)c1 + O[N+](=O)[O-] -> CC(C)c1ccnc(C(C)C)c1[N+](=O)[O-] + O	nitration of the aromatic ring with nitric acid	-26.0
CC(C)c1ccnc(C(C)C)c1 + ClCl -> CC(C)c1ccnc(C(C)CCl)c1 + Cl	chlorination of a saturated carbon	-29.5